Relaxed molecules, calculated positions (Å). Atoms in the order of the SMILES, hydrogens last

COc1ccc(-c2cccs2)s1:

Angles: C1–O2–C3 114°, O2–C3–C4 131°, O2–C3–S12 117°, C4–C3–S12 112°, C3–C4–C5 111°, C4–C5–C6 114°, C5–C6–C7 129°, C5–C6–S12 111°, C7–C6–S12 120°, C6–C7–C8 128°, C6–C7–S11 121°, C8–C7–S11 111°, C7–C8–C9 113°, C8–C9–C10 113°, C9–C10–S11 111°, C7–S11–C10 92°, C3–S12–C6 91°

20
COc1ccc(-c2cccs2)s1
C 0.95 -3.85 1.73
O 1.43 -2.91 0.78
C 0.66 -1.82 0.64
C -0.51 -1.46 1.26
C -0.97 -0.20 0.80
C -0.16 0.38 -0.14
C -0.31 1.66 -0.82
C 0.53 2.24 -1.73
C 0.06 3.50 -2.19
C -1.13 3.86 -1.62
S -1.69 2.66 -0.53
S 1.20 -0.63 -0.49
H 0.88 -3.40 2.72
H 1.67 -4.66 1.74
H -0.03 -4.23 1.43
H -1.02 -2.06 1.99
H -1.88 0.27 1.16
H 1.45 1.78 -2.06
H 0.59 4.12 -2.90
H -1.70 4.75 -1.78

N/C=C/C=C/C=C/OC(F)(F)F:

Angles: N1–C2–C3 126°, C2–C3–C4 122°, C3–C4–C5 124°, C4–C5–C6 123°, C5–C6–C7 123°, C6–C7–O8 120°, C7–O8–C9 116°, O8–C9–F10 112°, O8–C9–F11 108°, O8–C9–F12 113°, F10–C9–F11 108°, F10–C9–F12 107°, F11–C9–F12 109°

20
N/C=C/C=C/C=C/OC(F)(F)F
N -4.71 1.39 -0.75
C -3.56 1.10 -0.03
C -2.40 0.64 -0.55
C -1.22 0.44 0.26
C -0.04 -0.01 -0.22
C 1.12 -0.19 0.61
C 2.28 -0.64 0.14
O 3.36 -0.80 1.00
C 4.49 -1.25 0.44
F 4.33 -2.45 -0.12
F 5.41 -1.35 1.39
F 4.95 -0.44 -0.51
H -4.76 0.98 -1.67
H -5.57 1.29 -0.24
H -3.62 1.32 1.03
H -2.34 0.41 -1.60
H -1.30 0.68 1.31
H 0.05 -0.25 -1.27
H 1.06 0.04 1.67
H 2.46 -0.91 -0.90